# Conformers (computed, gas phase, atoms numbered as in the SMILES, hydrogens last, ±0.1 kcal/mol)

## NS(=O)(=O)[C@]1(O)OC[C@H](C(=O)O)CC[C@@H]1CCl

conformer	shape	energy above the lowest (kcal/mol)
1	H18-N1-S2-O3 33°; N1-S2-C5-O6 156°; S2-C5-O6-H20 -36°; C8-C9-C10-O11 -25°; C9-C10-O12-H24 177°; hydrogen bond O6-H···O4 2.03 Å	0.00
2	H18-N1-S2-O3 32°; N1-S2-C5-O6 156°; S2-C5-O6-H20 -36°; C8-C9-C10-O11 -122°; C9-C10-O12-H24 -179°; hydrogen bond O6-H···O4 2.03 Å	0.47
3	H18-N1-S2-O3 -137°; N1-S2-C5-O6 -74°; S2-C5-O6-H20 -40°; C8-C9-C10-O11 -26°; C9-C10-O12-H24 177°; hydrogen bond O6-H···O4 2.08 Å	0.92
4	H18-N1-S2-O3 -8°; N1-S2-C5-O6 49°; S2-C5-O6-H20 -63°; C8-C9-C10-O11 -10°; C9-C10-O12-H24 178°	1.48
5	H18-N1-S2-O3 14°; N1-S2-C5-O6 163°; S2-C5-O6-H20 -56°; C8-C9-C10-O11 -18°; C9-C10-O12-H24 178°; hydrogen bond O6-H···O3 2.27 Å	1.75

## CC(C)/C=C/N(C)Cc1ccc(C#N)cc1

conformer	shape	energy above the lowest (kcal/mol)
1	C1-C2-C4-C5 -122°; C4-C5-N6-C7 -7°; C5-N6-C8-C9 -156°; N6-C8-C9-C10 -140°	0.00
2	C1-C2-C4-C5 -123°; C4-C5-N6-C7 -143°; C5-N6-C8-C9 73°; N6-C8-C9-C10 -157°	0.22
3	C1-C2-C4-C5 124°; C4-C5-N6-C7 6°; C5-N6-C8-C9 -84°; N6-C8-C9-C10 57°	0.24
4	C1-C2-C4-C5 3°; C4-C5-N6-C7 6°; C5-N6-C8-C9 -79°; N6-C8-C9-C10 -108°	0.59
5	C1-C2-C4-C5 -120°; C4-C5-N6-C7 5°; C5-N6-C8-C9 -77°; N6-C8-C9-C10 -103°	0.64

## CC(C)/C=C\N(C)Cc1ccc(C#N)cc1

conformer	shape	energy above the lowest (kcal/mol)
1	C1-C2-C4-C5 -116°; C4-C5-N6-C7 -165°; C5-N6-C8-C9 -150°; N6-C8-C9-C10 28°	0.00
2	C1-C2-C4-C5 -124°; C4-C5-N6-C7 166°; C5-N6-C8-C9 152°; N6-C8-C9-C10 -24°	0.03
3	C1-C2-C4-C5 -115°; C4-C5-N6-C7 -169°; C5-N6-C8-C9 -137°; N6-C8-C9-C10 14°	0.16
4	C1-C2-C4-C5 -123°; C4-C5-N6-C7 -73°; C5-N6-C8-C9 -164°; N6-C8-C9-C10 49°	0.63

## C[C@H](NC(=O)N[C@H]1Cc2nc[nH]c21)c1cnno1

conformer	shape	energy above the lowest (kcal/mol)
1	C1-C2-N3-C4 163°; C2-N3-C4-O5 -21°; N3-C4-N6-C7 -28°; C4-N6-C7-C8 -167°; C1-C2-C14-C15 -129°	0.00
2	C1-C2-N3-C4 162°; C2-N3-C4-O5 -14°; N3-C4-N6-C7 170°; C4-N6-C7-C8 -177°; C1-C2-C14-C15 -138°	0.43
3	C1-C2-N3-C4 83°; C2-N3-C4-O5 13°; N3-C4-N6-C7 -168°; C4-N6-C7-C8 81°; C1-C2-C14-C15 134°	1.57